## Computed bond strengths (isolated molecules, 298.15 K, ±0.5 kcal/mol)

### CCC1C(F)N1B(O)O

bond: radicals formed; bond dissociation enthalpy (kcal/mol)
C-C: [CH3] + [CH2]C1C(F)N1B(O)O; 88.7
C-C: [CH2]C + OB(O)N1[CH]C1F; 94.2
C-F: CCC1[CH]N1B(O)O + [F]; 120.4
B-N: CCC1[N]C1F + O[B]O; 118.1
B-O: CCC1C(F)N1[B]O + [OH]; 147.9
C-H: [CH2]CC1C(F)N1B(O)O + [H]; 102.5
C-H: C[CH]C1C(F)N1B(O)O + [H]; 98.1
C-H: CC[C]1C(F)N1B(O)O + [H]; 101.9
C-H: CCC1[C](F)N1B(O)O + [H]; 105.1
O-H: CCC1C(F)N1B([O])O + [H]; 118.0

### CCC1CC(F)CCO1

C-C: [CH3] + [CH2]C1CC(F)CCO1; 90.9
C-C: [CH2]C + FC1C[CH]OCC1; 87.9
C-F: CCC1C[CH]CCO1 + [F]; 115.0
C-H: [CH2]CC1CC(F)CCO1 + [H]; 101.6
C-H: C[CH]C1CC(F)CCO1 + [H]; 100.2
C-H: CC[C]1CC(F)CCO1 + [H]; 95.4
C-H: CCC1[CH]C(F)CCO1 + [H]; 101.8
C-H: CCC1C[C](F)CCO1 + [H]; 98.5
C-H: CCC1CC(F)[CH]CO1 + [H]; 101.5
C-H: CCC1CC(F)C[CH]O1 + [H]; 96.3

### CCC1CC(N)CS1

C-C: [CH3] + [CH2]C1CC(N)CS1; 89.4
C-C: [CH2]C + NC1C[CH]SC1; 80.7
C-N: CCC1C[CH]CS1 + [NH2]; 85.9
C-H: [CH2]CC1CC(N)CS1 + [H]; 101.8
C-H: C[CH]C1CC(N)CS1 + [H]; 97.7
C-H: CC[C]1CC(N)CS1 + [H]; 90.9
C-H: CCC1[CH]C(N)CS1 + [H]; 98.6
C-H: CCC1C[C](N)CS1 + [H]; 92.7
N-H: CCC1CC([NH])CS1 + [H]; 100.9
C-H: CCC1CC(N)[CH]S1 + [H]; 91.6

### CCC1CC(O)CCS1

C-C: [CH3] + [CH2]C1CC(O)CCS1; 89.5
C-C: [CH2]C + OC1C[CH]SCC1; 82.1
C-O: CCC1C[CH]CCS1 + [OH]; 95.6
C-H: [CH2]CC1CC(O)CCS1 + [H]; 101.5
C-H: C[CH]C1CC(O)CCS1 + [H]; 98.1
C-H: CC[C]1CC(O)CCS1 + [H]; 92.4
C-H: CCC1[CH]C(O)CCS1 + [H]; 98.2
C-H: CCC1C[C](O)CCS1 + [H]; 94.0
O-H: CCC1CC([O])CCS1 + [H]; 106.2
C-H: CCC1CC(O)[CH]CS1 + [H]; 99.1
C-H: CCC1CC(O)C[CH]S1 + [H]; 93.0